## Calculated reaction thermochemistry (gas phase, 298.15 K, from a machine-learned potential, ±4 kJ/mol)

reaction: type; ΔH (kJ/mol); Gibbs energy of reaction (kJ/mol); log10 K
FC(F)(F)c1ccc(NC(=S)NC2CCC2)cc1 + O[N+](=O)[O-] ⇌ O=[N+]([O-])c1cc(NC(=S)NC2CCC2)ccc1C(F)(F)F + O: nitration of the aromatic ring with nitric acid; -89.4; -81.1; 14.2
FC(F)(F)c1ccc(NC(=S)NC2CCC2)cc1 + [H][H] ⇌ CCC(C)NC(=S)Nc1ccc(C(F)(F)F)cc1: opening of the four-membered ring with hydrogen; -148.9; -117.6; 20.6
FC(F)(F)c1ccc(NC(=S)NC2CCC2)cc1 + [H][H] ⇌ CCCCNC(=S)Nc1ccc(C(F)(F)F)cc1: opening of the four-membered ring with hydrogen; -134.0; -101.6; 17.8
FC(F)(F)c1ccc(NC(=S)NC2CCC2)cc1 + ClCl ⇌ FC(F)(F)c1ccc(NC(=S)NC2CCC2)cc1Cl + Cl: chlorination of the aromatic ring; -107.6; -103.6; 18.1
FC(F)(F)c1ccc(NC(=S)NC2CCC2)cc1 + C ⇌ Cc1ccc(NC(=S)NC2CCC2)cc1 + FC(F)F: exchange of groups with methane; 19.9; 7.9; -1.4
FC(F)(F)c1ccc(NC(=S)NC2CCC2)cc1 + ClCl ⇌ FC(F)(F)c1ccc(NC(=S)NC2CCC2Cl)cc1 + Cl: chlorination of a saturated carbon; -133.0; -128.1; 22.4
FC(F)(F)c1ccc(NC(=S)NC2CCC2)cc1 + O[N+](=O)[O-] ⇌ O=[N+]([O-])c1cc(C(F)(F)F)ccc1NC(=S)NC1CCC1 + O: nitration of the aromatic ring with nitric acid; -115.5; -105.6; 18.5
FC(F)(F)c1ccc(NC(=S)NC2CCC2)cc1 + ClCl ⇌ FC(F)(F)c1ccc(NC(=S)NC2CCC2)c(Cl)c1 + Cl: chlorination of the aromatic ring; -115.5; -111.5; 19.5
FC(F)NC(=S)NCc1ccccc1 + ClCl ⇌ FC(F)NC(=S)NCc1ccccc1Cl + Cl: chlorination of the aromatic ring; -125.0; -120.4; 21.1
FC(F)NC(=S)NCc1ccccc1 + C ⇌ CNC(=S)NC(F)F + Cc1ccccc1: exchange of groups with methane; 18.2; 3.3; -0.6
FC(F)NC(=S)NCc1ccccc1 + ClCl ⇌ FC(F)NC(=S)NCc1cccc(Cl)c1 + Cl: chlorination of the aromatic ring; -119.8; -116.5; 20.4
FC(F)NC(=S)NCc1ccccc1 + ClCl ⇌ FC(F)(Cl)NC(=S)NCc1ccccc1 + Cl: chlorination of a saturated carbon; -110.7; -106.8; 18.7
FC(F)NC(=S)NCc1ccccc1 + O[N+](=O)[O-] ⇌ O=[N+]([O-])c1cccc(CNC(=S)NC(F)F)c1 + O: nitration of the aromatic ring with nitric acid; -122.5; -114.6; 20.1
FC(F)NC(=S)NCc1ccccc1 + O[N+](=O)[O-] ⇌ O=[N+]([O-])c1ccc(CNC(=S)NC(F)F)cc1 + O: nitration of the aromatic ring with nitric acid; -121.1; -115.1; 20.2
FC(F)NC(=S)NCc1ccccc1 + ClCl ⇌ FC(F)NC(=S)NC(Cl)c1ccccc1 + Cl: chlorination of a saturated carbon; -123.5; -121.5; 21.3
FCNC(=S)Nc1ccccc1 + ClCl ⇌ FCNC(=S)Nc1ccc(Cl)cc1 + Cl: chlorination of the aromatic ring; -119.1; -116.4; 20.4
FCNC(=S)Nc1ccccc1 + O[N+](=O)[O-] ⇌ O=[N+]([O-])c1ccccc1NC(=S)NCF + O: nitration of the aromatic ring with nitric acid; -116.4; -106.9; 18.7
FCNC(=S)Nc1ccccc1 + ClCl ⇌ FCNC(=S)Nc1cccc(Cl)c1 + Cl: chlorination of the aromatic ring; -118.3; -114.7; 20.1
FCNC(=S)Nc1ccccc1 + ClCl ⇌ FC(Cl)NC(=S)Nc1ccccc1 + Cl: chlorination of a saturated carbon; -123.1; -120.1; 21.0
FCNC(=S)Nc1ccccc1 + O[N+](=O)[O-] ⇌ O=[N+]([O-])c1cccc(NC(=S)NCF)c1 + O: nitration of the aromatic ring with nitric acid; -118.9; -111.7; 19.6
FNC(=S)Nc1ccc(F)cc1 + O[N+](=O)[O-] ⇌ O=[N+]([O-])c1cc(F)ccc1NC(=S)NF + O: nitration of the aromatic ring with nitric acid; -113.4; -105.3; 18.5
FNC(=S)Nc1ccc(F)cc1 + O[N+](=O)[O-] ⇌ O=[N+]([O-])c1cc(NC(=S)NF)ccc1F + O: nitration of the aromatic ring with nitric acid; -79.2; -72.7; 12.7
FNC(=S)Nc1ccc(F)cc1 + ClCl ⇌ FNC(=S)Nc1ccc(F)c(Cl)c1 + Cl: chlorination of the aromatic ring; -96.0; -93.3; 16.4
FNC(=S)Nc1ccc(F)cc1 + ClCl ⇌ FNC(=S)Nc1ccc(F)cc1Cl + Cl: chlorination of the aromatic ring; -120.0; -116.7; 20.5